**Reaction energies (computed, isolated molecules, 298.15 K, from a machine-learned potential, ±0.6 kcal/mol)**

reaction: type; reaction enthalpy (kcal/mol); Gibbs energy of reaction (kcal/mol); log10 K
- CCNC + O=CCC(=O)O = CCN(C)C(=O)CC=O + O: reverse of the hydrolysis of the C(=O)-N bond; -7.3; -5.7; 4.2
- CCN(C)C(=O)CC(=O)O + O = CCN(C)C(=O)CC=O + OO: reverse of the oxidation of the C(=O)-H group with hydrogen peroxide; 90.2; 88.3; -64.8
- C=O + CCC(=O)N(C)CC = CCN(C)C(=O)CC=O + C: reverse of the exchange of groups with methane; -9.6; -8.4; 6.1
- CCN(C)C(=O)CC=NO + O = CCN(C)C(=O)CC=O + NO: reverse of the oxime formation; 13.9; 12.3; -9.0
- CCN(C)C(=O)CC=NC + O = CCN(C)C(=O)CC=O + CN: reverse of the imine formation with methylamine; 5.8; 4.2; -3.1
- CCN(C)C(=O)CC(O)OC = CCN(C)C(=O)CC=O + CO: reverse of the addition of methanol to the carbonyl group; 16.2; 2.3; -1.7
- CCN(C)C(=O)CC(O)O = CCN(C)C(=O)CC=O + O: reverse of the hydration of the carbonyl group; 11.5; -1.0; 0.7
- CCN(C)C(=O)C(Cl)C=O + Cl = CCN(C)C(=O)CC=O + ClCl: reverse of the chlorination of a saturated carbon; 25.2; 24.5; -18.0
- CCNC + O=C(O)CCCO = CCN(C)C(=O)CCCO + O: reverse of the hydrolysis of the C(=O)-N bond; -6.6; -4.5; 3.3
- CCCO + CCN(C)C(C)=O = CCN(C)C(=O)CCCO + C: reverse of the exchange of groups with methane; -5.1; -1.2; 0.9
- CC(Cl)N(C)C(=O)CCCO + Cl = CCN(C)C(=O)CCCO + ClCl: reverse of the chlorination of a saturated carbon; 31.5; 30.8; -22.6
- C=CCC(=O)N(C)CC + O = CCN(C)C(=O)CCCO: reverse of the loss of water; -11.4; 1.2; -0.9
- CCN(C)C(=O)C(Cl)CCO + Cl = CCN(C)C(=O)CCCO + ClCl: reverse of the chlorination of a saturated carbon; 28.1; 28.0; -20.5
- CCN(C)C(=O)CCC=O + [H][H] = CCN(C)C(=O)CCCO: reverse of the loss of hydrogen from the alcohol; -17.1; -7.2; 5.3
- CCC(=O)N(C)CC + CCO = CCN(C)C(=O)CCCO + C: reverse of the exchange of groups with methane; -5.0; -1.2; 0.9
- CCN(C)C(=O)CC=O + [H][H] = CCN(C)C(=O)CCO: reverse of the loss of hydrogen from the alcohol; -21.0; -11.7; 8.6
- CC(Cl)N(C)C(=O)CCO + Cl = CCN(C)C(=O)CCO + ClCl: reverse of the chlorination of a saturated carbon; 31.3; 30.3; -22.2
- CN(CCCl)C(=O)CCO + Cl = CCN(C)C(=O)CCO + ClCl: reverse of the chlorination of a saturated carbon; 28.9; 27.9; -20.5
- CCN(C)C(C)=O + CCO = CCN(C)C(=O)CCO + C: reverse of the exchange of groups with methane; -5.9; -3.0; 2.2
- CCNC + O=C(O)CCO = CCN(C)C(=O)CCO + O: reverse of the hydrolysis of the C(=O)-N bond; -6.8; -5.5; 4.1
- C=CC(=O)N(C)CC + O = CCN(C)C(=O)CCO: reverse of the loss of water; -12.5; -0.9; 0.7